## Enthalpies of homolysis, computed (gas phase, 298.15 K, machine-learned potential, ±0.5 kcal/mol)

### CC1C=CCC1

bond	radicals formed	enthalpy of homolysis (kcal/mol)
C-C	[CH3] + [CH]1C=CCC1	73.9
C-H	[CH2]C1C=CCC1 + [H]	101.6
C-H	C[C]1C=CCC1 + [H]	82.1
C-H	CC1[C]=CCC1 + [H]	113.8
C-H	CC1C=[C]CC1 + [H]	113.5
C-H	CC1C=C[CH]C1 + [H]	84.5
C-H	CC1[CH]CC=C1 + [H]	97.1

### CC1CCC=C1c1ccco1

bond	radicals formed	enthalpy of homolysis (kcal/mol)
C-C	[CH3] + [CH]1CCC=C1c1ccco1	76.1
C-C	CC1[C]=CCC1 + [c]1ccco1	130.9
C-H	[CH2]C1CCC=C1c1ccco1 + [H]	101.8
C-H	C[C]1CCC=C1c1ccco1 + [H]	84.9
C-H	CC1[CH]CC=C1c1ccco1 + [H]	97.5
C-H	CC1C[CH]C=C1c1ccco1 + [H]	78.9
C-H	CC1CC[C]=C1c1ccco1 + [H]	114.7
C-H	CC1CCC=C1c1[c]cco1 + [H]	119.8
C-H	CC1CCC=C1c1c[c]co1 + [H]	119.8
C-H	CC1CCC=C1c1cc[c]o1 + [H]	119.6

### CCC1=CCCC1

bond	radicals formed	enthalpy of homolysis (kcal/mol)
C-C	[CH3] + [CH2]C1=CCCC1	75.2
C-C	[CH2]C + [C]1=CCCC1	104.6
C-H	[CH2]CC1=CCCC1 + [H]	101.9
C-H	C[CH]C1=CCCC1 + [H]	85.3
C-H	CCC1=[C]CCC1 + [H]	113.8
C-H	CCC1=C[CH]CC1 + [H]	84.5
C-H	CCC1=CC[CH]C1 + [H]	96.7
C-H	CCC1=CCC[CH]1 + [H]	85.5

### CCC1=CCCC1c1ccc(OC)cc1

bond	radicals formed	enthalpy of homolysis (kcal/mol)
C-C	[CH3] + [CH2]C1=CCCC1c1ccc(OC)cc1	75.6
C-C	[CH2]C + COc1ccc(C2[C]=CCC2)cc1	105.7
C-C	CCC1=CCC[CH]1 + COc1cc[c]cc1	90.1
C-O	CCC1=CCCC1c1cc[c]cc1 + C[O]	101.7
C-O	CCC1=CCCC1c1ccc([O])cc1 + [CH3]	63.4
C-H	[CH2]CC1=CCCC1c1ccc(OC)cc1 + [H]	101.7
C-H	C[CH]C1=CCCC1c1ccc(OC)cc1 + [H]	85.5
C-H	CCC1=[C]CCC1c1ccc(OC)cc1 + [H]	113.5
C-H	CCC1=C[CH]CC1c1ccc(OC)cc1 + [H]	84.8
C-H	CCC1=CC[CH]C1c1ccc(OC)cc1 + [H]	97.2
C-H	CCC1=CCC[C]1c1ccc(OC)cc1 + [H]	79.7
C-H	CCC1=CCCC1c1[c]cc(OC)cc1 + [H]	112.3
C-H	CCC1=CCCC1c1c[c]c(OC)cc1 + [H]	112.4
C-H	[CH2]Oc1ccc(C2CCC=C2CC)cc1 + [H]	97.4